**Enthalpies of homolysis of CP(CC(F)(F)F)c1cccnc1 (computed, isolated molecules, 298.15 K, ±0.6 kcal/mol)**

bond,radicals formed,enthalpy of homolysis (kcal/mol)
C-F,CP(C[C](F)F)c1cccnc1 + [F] (fluorine atom),125.9
C-H,CP(CC(F)(F)F)c1c[c]cnc1 + [H] (hydrogen atom),113.0
C-H,CP(CC(F)(F)F)c1[c]ccnc1 + [H] (hydrogen atom),110.6
C-H,CP(CC(F)(F)F)c1cc[c]nc1 + [H] (hydrogen atom),107.3
C-H,CP(CC(F)(F)F)c1[c]nccc1 + [H] (hydrogen atom),105.6
C-H,[CH2]P(CC(F)(F)F)c1cccnc1 + [H] (hydrogen atom),97.3
C-H,CP([CH]C(F)(F)F)c1cccnc1 + [H] (hydrogen atom),96.7
C-C,[CH2]P(C)c1cccnc1 + F[C](F)F,94.2
C-P,C[P]CC(F)(F)F + [c]1cccnc1,85.5
C-P,[CH3] (methyl radical) + FC(F)(F)C[P]c1cccnc1,71.3
C-P,C[P]c1cccnc1 + [CH2]C(F)(F)F,70.7